## Computed geometry (isolated molecules, Å, at the energy minimum)

48
C17H24N4O2S
C 1.7801 -1.5856 0.3061
H -1.7044 -0.7873 -1.6360
C 0.3012 0.7664 -2.3782
H 1.0135 -1.6325 1.0833
C -0.2625 -2.3549 -1.8755
C -0.1859 0.6250 1.4804
H -2.3538 1.1246 -2.2110
C 1.5807 -0.3134 -0.5275
C 0.1340 0.0760 -0.9928
O 0.2557 2.3137 -0.1660
O 1.8656 0.9097 4.4466
C 1.0110 0.6482 3.4836
N 0.4870 -0.7389 5.1642
H -0.2127 -3.5933 -0.1292
C -1.9978 1.3593 -0.0585
H 0.4060 -2.0526 -2.6839
C 0.4435 -3.3641 -0.9747
H -0.2017 3.0209 0.2967
N -1.0085 -0.3488 1.9371
C -2.4542 2.3670 1.0025
H 1.9503 0.5223 0.0663
H 1.4741 1.9731 1.8229
N -0.8545 -0.8610 3.1468
H 1.9858 1.2248 -3.6876
H -2.4778 0.4099 0.1724
H -1.1324 -1.4572 -0.1327
C -0.8064 -1.1347 -1.1228
H 0.5796 -4.2982 -1.5240
H -0.0317 0.0686 -3.1480
H 2.0587 2.0053 -2.0944
N 1.4362 -0.0898 5.5695
H -3.5638 2.0538 -1.3406
H -3.5402 2.4422 0.9845
C 1.7637 1.1042 -2.6294
C 0.8520 1.1885 2.2215
H 2.5049 -2.8452 -1.2796
C -2.4954 1.8499 -1.4151
C -0.4681 1.1038 0.0488
H 2.1848 -3.6770 0.2260
H -1.1101 -2.8586 -2.3437
H -2.0032 2.7784 -1.7064
C 0.1320 -0.3629 3.8644
H -0.2991 1.6648 -2.4580
S 2.6662 -0.3155 -1.9918
C 1.7982 -2.9115 -0.4500
H 2.7362 -1.4757 0.8232
H -2.1607 2.0848 2.0118
H -2.0762 3.3737 0.7991
SMILES: CC(C)[C@@](O)(c1cc2onnc2nn1)[C@]12CCCCC[C@H]1SCC2

48
C18H25N3OS
H -0.4532 -3.5298 -0.1716
H 1.7162 2.1313 0.6151
H -0.6561 2.0483 3.8881
H -3.6898 -0.6555 1.4120
S 1.2416 0.6861 -2.2090
C -2.2246 -0.2944 -0.1173
H 0.8003 2.2737 2.9148
C 1.3909 1.0933 0.5741
C -2.1570 0.6532 2.1821
H -0.8881 4.4793 0.5392
H 3.0621 0.8675 -0.7713
H 1.7734 0.6042 1.4714
C -0.2935 2.1679 2.8661
C 2.0841 -3.1585 -1.3111
C -0.1634 1.0605 0.5939
H -2.5702 -1.1116 -0.7520
C -0.4013 3.5944 0.9494
C 2.7040 -3.1548 -3.5912
C -0.3556 -2.6664 -0.8290
H -2.7096 1.5470 1.8889
C 0.7961 -2.8761 -1.7764
C -0.6554 0.9202 2.0620
H -1.1152 0.9755 -2.0982
H 0.6780 3.8030 0.9715
C -2.6093 -0.5259 1.3360
O 0.5572 -1.6515 1.0932
N 0.5032 -2.7653 -3.0717
H 2.2186 -0.6295 -0.4605
H -1.2576 -2.5609 -1.4237
N 1.4602 -2.9099 -3.9872
H -0.2277 2.6041 -0.9337
N -0.9325 3.3399 2.2804
C -0.6979 -0.1100 -0.2957
H -0.7815 4.1458 2.8711
H 2.2713 -3.2499 -0.2500
H -0.6986 -0.7049 -2.3909
H -0.1236 0.0754 2.5017
C 3.0743 -3.2968 -2.2542
C 2.0728 0.4349 -0.6240
H -2.7212 0.6050 -0.4850
C -0.4531 0.1683 -1.7879
H -1.7671 2.3633 -0.1086
C -0.6874 2.4084 0.0359
H -2.3905 0.4756 3.2345
H 3.4264 -3.2474 -4.3897
H 4.0982 -3.5094 -1.9837
H -2.1539 -1.4493 1.7050
C -0.0944 -1.4683 0.0869
SMILES: O=C(Cc1cccnn1)[C@@]12CCC[C@@H]3CNCC[C@@]31CCSC2

48
C18H25N3OS
C 3.7569 -1.9584 0.6637
H -0.3867 -1.8361 0.7819
C -0.1334 -0.9867 -2.3253
H -2.1463 0.0028 2.4836
H -2.6395 -0.2072 -1.7152
H -0.3107 -3.0018 -2.5508
N -0.2603 -2.3362 -1.7917
H 1.5368 2.2418 -0.2733
C 2.7073 0.0940 1.2005
H -4.5591 0.7203 -0.5448
H -0.1475 2.9335 1.3663
H -1.7253 1.6653 2.8509
N 3.3831 0.7346 0.2482
C -0.8040 0.9077 1.0382
H 1.0985 1.4089 -2.4267
H -1.4307 2.7680 0.2104
C 0.0265 0.0215 -1.1926
C 2.8680 -1.2734 1.4554
C -1.9872 0.9822 2.0403
C -2.4479 0.4262 -0.8493
C -1.1405 -0.0478 -0.1738
C 0.3280 0.3305 1.9197
C 0.2459 1.4245 -1.7444
C 4.4274 -1.2306 -0.3198
H 1.7923 1.9547 1.6459
C -0.4862 2.3234 0.5235
H 3.9358 -3.0163 0.7865
H -1.4856 -3.4888 -0.5728
H 2.0067 0.8913 3.0458
H 0.7576 -0.9445 -2.9533
H 2.2939 -1.7494 2.2369
C 1.7325 0.9302 1.9913
H 5.1404 -1.7003 -0.9827
C -1.2821 -1.5231 0.2502
C -1.4345 -2.4628 -0.9373
N 4.2515 0.0702 -0.5179
H -0.6186 1.7314 -2.3369
O 0.1074 -0.6228 2.6410
C -3.6877 0.4117 0.0315
H 0.9326 -0.2784 -0.6534
S -3.5443 1.5976 1.3805
H -2.3715 -2.2652 -1.4778
H -3.8945 -0.5787 0.4369
H -2.3300 1.4376 -1.2334
H 0.5066 3.4383 -1.0136
C 0.5212 2.4191 -0.6237
H -2.1159 -1.6593 0.9391
H -0.9872 -0.6992 -2.9576
SMILES: O=C(Cc1cccnn1)[C@@]12CCC[C@@H]3CNCC[C@]31CCSC2

48
C18H25N3OS
C -2.5269 3.8539 1.2617
N -2.3903 3.6269 -1.1219
S 0.9431 0.3241 3.0461
H 1.7196 1.5104 -0.3661
H 2.2152 1.9774 1.9727
H 2.4279 -1.4103 0.4686
H -2.4379 -0.1389 -0.7892
C 0.6314 -0.3486 -0.1548
C 1.9261 0.9682 1.6811
O -2.0517 -0.3565 2.4060
H 3.2032 0.1857 -1.1789
H 1.3137 -1.8336 2.1137
N -2.4460 2.2987 -1.0029
C -1.6538 -0.3474 1.2592
H -1.4012 -2.8686 1.2090
H 2.8418 0.3867 1.5678
H 0.0273 -4.2977 -0.2712
H 0.2442 1.6451 0.5582
H -0.2209 -1.7059 2.9586
C 1.1204 1.0103 0.3940
C 0.4343 -1.2108 2.2459
N 2.0048 -0.5961 -2.7622
H -3.6002 -0.0717 0.5412
C -2.5867 2.4868 1.3844
H 0.9260 -3.6118 1.0604
C 0.4069 -3.3586 0.1344
H 1.3234 1.3825 -2.3693
C -0.3130 -1.0291 0.9106
H 3.5575 -1.4653 -1.6873
H -0.5650 -0.9463 -1.8802
C 2.7465 -0.7548 -1.5198
H -1.3837 -2.3344 -0.4621
H -2.3751 5.4424 -0.2030
C 0.9380 0.3802 -2.6023
C 1.3660 -2.7160 -0.8533
H 2.6280 -0.3112 -3.5048
H -2.5528 4.5060 2.1222
C -0.0419 -0.0608 -1.5168
C -2.4280 4.3771 -0.0276
C -2.5409 1.7377 0.2020
C 1.8239 -1.3137 -0.4360
C -2.6037 0.2295 0.2160
H -2.6555 1.9891 2.3408
H 0.3932 0.4630 -3.5425
C -0.7657 -2.4345 0.4335
H -0.7718 0.7391 -1.4237
H 0.8984 -2.6548 -1.8356
H 2.2519 -3.3435 -0.9764
SMILES: O=C(Cc1cccnn1)[C@@]12CCC[C@H]3CNCC[C@]31CCSC2

16
C8H6FN
C 0.0461 1.0243 -0.2728
C 0.4456 -1.1884 0.5734
N -2.9159 0.5580 0.1005
H 1.7876 2.2974 -0.4007
H -3.0684 0.2001 -2.0536
H 0.0762 -2.1656 0.8554
H -0.6328 1.7802 -0.6422
C -2.7358 0.0593 -1.0368
C 2.2467 0.3524 0.3511
H -2.1741 -1.5303 0.3606
F 3.5530 0.6385 0.4811
C -0.4431 -0.2350 0.0777
C 1.3949 1.3268 -0.1368
C 1.7989 -0.9045 0.7116
C -1.8758 -0.5789 -0.0616
H 2.4969 -1.6344 1.0932
SMILES: Fc1ccc([C@@H]2C=N2)cc1

44
C10H23BF2N4O3Si
H -2.5446 3.4977 -0.6891
N -0.3473 -0.1177 -1.2434
H -0.5980 -1.0296 -1.6004
F 4.4269 -1.1796 -2.2678
H -1.7312 2.3588 -1.7548
C -3.2603 0.4906 0.3101
H 3.0801 -1.9459 0.7299
C 1.8065 0.2863 -0.3617
H 0.8359 -2.7512 -1.1745
H 1.2715 -3.5759 0.3138
H -0.7882 3.4454 -0.7207
C 1.2452 -2.6001 -0.1735
O -1.7922 -2.7156 -0.0525
H -3.1208 -0.1599 -0.5522
H 3.8028 0.6765 -1.8377
N 1.5389 1.2688 -1.4024
H -2.4864 -2.0850 2.3410
C -2.0537 2.5020 2.2063
N -0.2496 0.7415 0.8837
F 4.7797 -0.2342 -0.3478
O -1.5733 -1.8348 2.1898
H 3.2950 -2.7139 -0.8462
C 3.8751 -0.3065 -1.3875
C -1.6860 2.8273 -0.7734
H 1.1656 2.0962 -0.9526
H -2.1973 1.8255 3.0492
C 0.4905 0.6455 -2.1960
H -0.2102 0.0589 2.6705
C 0.3896 -1.6323 0.6389
C 0.3942 -0.2295 0.0114
H 0.9403 -0.0207 -2.9315
H 0.8874 -1.5102 1.6052
H -3.4912 -0.1202 1.1842
B -1.0844 -2.0943 0.9352
H -2.9519 3.1160 2.1135
N 2.6163 -0.7671 -0.9744
H -4.1297 1.1245 0.1194
H -0.0860 1.4113 -2.7095
H -2.7034 -2.9272 0.1562
H 2.2861 0.7518 0.5044
O 0.2847 0.7434 2.2017
H -1.2151 3.1545 2.4475
C 2.6518 -2.0485 -0.2751
Si -1.7631 1.5778 0.6130
SMILES: C[Si](C)(C)N(O)[C@@]12NCN[C@@H]1N(C(F)F)CC[C@@H]2B(O)O